Computed bond strengths of C=CCOCOCS (gas phase, 298.15 K, ±0.5 kcal/mol)

| bond | radicals formed | bond dissociation enthalpy (kcal/mol) |
| --- | --- | --- |
| C-C | vinyl radical, [CH]=C + [CH2]OCOCS | 97.5 |
| C-O | allyl radical, [CH2]C=C + [O]COCS | 69.5 |
| C-O | C=CC[O] + [CH2]OCS | 89.8 |
| C-O | [CH2]OCC=C + [O]CS | 88.9 |
| C-O | C=CCOC[O] + [CH2]S | 79.4 |
| C-S | [CH2]OCOCC=C + sulfanyl radical, [SH] | 73.0 |
| C-H | [CH]=CCOCOCS + hydrogen atom, [H] | 111.9 |
| C-H | C=[C]COCOCS + hydrogen atom, [H] | 108.8 |
| C-H | C=C[CH]OCOCS + hydrogen atom, [H] | 81.2 |
| C-H | C=CCO[CH]OCS + hydrogen atom, [H] | 98.2 |
| C-H | C=CCOCO[CH]S + hydrogen atom, [H] | 94.7 |
| S-H | C=CCOCOC[S] + hydrogen atom, [H] | 87.1 |